Bond lengths and angles, computed (isolated molecules, atoms numbered as in the SMILES, hydrogens last):

CCO[C@@]1(NC(=O)O)[C@H](C(F)(F)F)[C@H]1C:

bond	length (Å)
C1-C2	1.507
C2-O3	1.431
O3-C4	1.386
C4-N5	1.418
N5-C6	1.358
C6=O7	1.207
C6-O8	1.352
C4-C9	1.498
C9-C10	1.491
C10-F11	1.346
C10-F12	1.336
C10-F13	1.338
C9-C14	1.514
C14-C15	1.502
C14-C4	1.499
C1-H16	1.088
C1-H17	1.089
C1-H18	1.088
C2-H19	1.092
C2-H20	1.092
N5-H21	1.006
O8-H22	0.963
C9-H23	1.081
C14-H24	1.081
C15-H25	1.089
C15-H26	1.089
C15-H27	1.088

angle	value (degrees)
C1-C2-O3	107.4
C2-O3-C4	113.2
O3-C4-N5	115.9
O3-C4-C9	112.8
O3-C4-C14	119.0
N5-C4-C9	118.6
N5-C4-C14	118.2
C9-C4-C14	60.7
C4-N5-C6	122.8
N5-C6-O7	126.3
N5-C6-O8	110.0
O7-C6-O8	123.7
C4-C9-C10	121.2
C4-C9-C14	59.7

CCO[C@]1(S(C)(=O)=O)CC[C@](S)(C(C)C)c2nncnc21:

bond	length (Å)
C1-C2	1.507
C2-O3	1.440
O3-C4	1.403
C4-S5	1.848
S5-C6	1.771
S5=O7	1.434
S5=O8	1.433
C4-C9	1.524
C9-C10	1.522
C10-C11	1.532
C11-S12	1.839
C11-C13	1.550
C13-C14	1.524
C13-C15	1.529
C11-C16	1.512
C16:N17	1.334
N17:N18	1.325
N18:C19	1.331
C19:N20	1.331
N20:C21	1.324
C21-C4	1.518
C21:C16	1.403
C1-H22	1.089
C1-H23	1.088
C1-H24	1.089
C2-H25	1.094
C2-H26	1.087
C6-H27	1.085
C6-H28	1.088
C6-H29	1.087
C9-H30	1.091
C9-H31	1.088
C10-H32	1.090
C10-H33	1.090
S12-H34	1.339
C13-H35	1.091
C14-H36	1.091
C14-H37	1.088
C14-H38	1.089
C15-H39	1.089
C15-H40	1.091
C15-H41	1.089
C19-H42	1.080

angle	value (degrees)
C1-C2-O3	106.6
C2-O3-C4	117.8
O3-C4-S5	108.7
O3-C4-C9	106.8
O3-C4-C21	114.5
S5-C4-C9	109.3
S5-C4-C21	108.3
C9-C4-C21	109.1
C4-S5-C6	102.7
C4-S5-O7	107.3
C4-S5-O8	109.6
C6-S5-O7	108.6
C6-S5-O8	106.1
O7-S5-O8	121.0

CCO[C@]1(S(C)(=O)=O)CC[C@@](S)(C(C)C)c2nncnc21:

bond	length (Å)
C1-C2	1.508
C2-O3	1.432
O3-C4	1.402
C4-S5	1.848
S5-C6	1.762
S5=O7	1.438
S5=O8	1.433
C4-C9	1.524
C9-C10	1.523
C10-C11	1.532
C11-S12	1.845
C11-C13	1.549
C13-C14	1.525
C13-C15	1.529
C11-C16	1.513
C16:N17	1.332
N17:N18	1.327
N18:C19	1.328
C19:N20	1.334
N20:C21	1.325
C21-C4	1.513
C21:C16	1.405
C1-H22	1.089
C1-H23	1.088
C1-H24	1.088
C2-H25	1.092
C2-H26	1.090
C6-H27	1.086
C6-H28	1.088
C6-H29	1.084
C9-H30	1.090
C9-H31	1.088
C10-H32	1.090
C10-H33	1.090
S12-H34	1.339
C13-H35	1.091
C14-H36	1.089
C14-H37	1.088
C14-H38	1.091
C15-H39	1.088
C15-H40	1.090
C15-H41	1.090
C19-H42	1.081

angle	value (degrees)
C1-C2-O3	107.1
C2-O3-C4	116.4
O3-C4-S5	103.1
O3-C4-C9	112.4
O3-C4-C21	113.7
S5-C4-C9	107.6
S5-C4-C21	107.5
C9-C4-C21	111.9
C4-S5-C6	104.2
C4-S5-O7	106.9
C4-S5-O8	107.6
C6-S5-O7	108.9
C6-S5-O8	108.7
O7-S5-O8	119.6

N#CC/C=C/C=C/[N+](=O)[O-]:

bond	length (Å)
N1#C2	1.156
C2-C3	1.461
C3-C4	1.502
C4=C5	1.338
C5-C6	1.448
C6=C7	1.334
C7-N8	1.451
N8=O9	1.223
N8-O10	1.225
C3-H11	1.091
C3-H12	1.091
C4-H13	1.083
C5-H14	1.084
C6-H15	1.082
C7-H16	1.077

angle	value (degrees)
N1-C2-C3	178.3
C2-C3-C4	113.1
C3-C4-C5	125.2
C4-C5-C6	121.8
C5-C6-C7	122.5
C6-C7-N8	120.5
C7-N8-O9	119.1
C7-N8-O10	115.8
O9-N8-O10	125.2